# Geometry of Cc1ccc([C@H]2CCC=C2S(C)(=O)=O)cc1, C13H16O2S, computed (isolated molecules, Å, at the energy minimum)

Rotational constants (GHz): 0.779, 0.343, 0.285

32
Cc1ccc([C@H]2CCC=C2S(C)(=O)=O)cc1 C13H16O2S
C 1.85 -0.43 -0.13
H 0.05 3.13 2.11
C 0.51 -0.38 -0.47
C -2.30 0.17 -2.40
H 2.57 0.16 -0.69
H -3.01 2.05 -1.29
H -0.67 -1.30 -2.64
H -0.67 -2.51 1.90
C -0.26 2.28 1.49
C 0.04 -1.93 1.33
C -2.19 1.39 -1.54
C 1.40 -2.00 1.67
H -0.54 0.14 -3.65
H -1.22 1.89 1.83
C -0.83 -0.22 -2.66
O -1.54 3.88 -0.10
S -0.45 2.94 -0.14
C -0.94 1.57 -1.12
H -2.85 -0.62 -1.87
H 1.18 -2.84 3.63
H 3.35 -1.26 1.17
H -1.46 -1.09 0.05
C 2.29 -1.23 0.92
O 0.85 3.35 -0.60
H -2.85 0.36 -3.32
C 1.87 -2.88 2.79
H 0.51 1.51 1.48
C -0.40 -1.14 0.28
H 0.90 0.98 -2.05
H 1.92 -3.92 2.46
H 2.86 -2.58 3.13
C 0.03 0.51 -1.59